Isomers, computed (gas phase, 298.15 K):

**C11H13ClN6O3 (±0.9 kcal/mol)**

isomer	enthalpy above the lowest of these (kcal/mol)
CC(=O)N[C@](Cl)(Cc1nnon1)c1cccc(OCN)n1	0.0
N[C@]1(C#Cc2nc[nH]n2)CO[C@H](/C=N\O)[C@H]1/C=N\OCCl	94.4
N#C[C@H]1OCN(C(=O)NC2CC2)[C@@H]1COc1nn[nH]c1Cl	23.3

**C13H18N4O2S2 (±0.3 kcal/mol)**

isomer	enthalpy above the lowest of these (kcal/mol)
CC(C)(C)c1ncncc1NC(=O)[C@H]1N[C@@H]2SOC[C@H]2S1	12.9
CC(C)(C)c1ncncc1NC(=O)[C@H]1N[C@@H]2SOC[C@@H]2S1	1.2
CC(C)(C)c1ncncc1NC(=O)[C@H]1N[C@H]2SOC[C@H]2S1	0.0
CC(C)(C)c1ncncc1NC(=O)[C@H]1N[C@H]2SOC[C@@H]2S1	14.2

**C20H37NO2 (±0.3 kcal/mol)**

isomer	enthalpy above the lowest of these (kcal/mol)
C[C@H]1CCC[C@H]1CC[C@H](NO)[C@@H]1CCCC[C@H]2OCCC[C@H]2C1	6.1
C[C@H]1CCC[C@H]1CC[C@H](NO)[C@H]1CCCC[C@@H]2OCCC[C@H]2C1	1.4
C[C@H]1CCC[C@@H]1CC[C@@H](NO)[C@H]1CCCC[C@H]2OCCC[C@H]2C1	0.0
C[C@H]1CCC[C@H]1CC[C@@H](NO)[C@@H]1CCCC[C@@H]2OCCC[C@H]2C1	2.1

**C9H12O4 (±0.2 kcal/mol)**

isomer	enthalpy above the lowest of these (kcal/mol)
C=CO[C@H](/C=C\OC(C)=O)[C@@H]1CO1	0.9
C=CO[C@H](/C=C/OC(C)=O)[C@@H]1CO1	0.2
C=CO[C@H](/C=C/OC(C)=O)[C@H]1CO1	0.6
C=CO[C@H](/C=C\OC(C)=O)[C@H]1CO1	0.0